**Enthalpies of homolysis of CN(C)C(=S)Cc1cccs1, computed (isolated molecules, 298.15 K, from a machine-learned potential, ±2 kJ/mol)**

{"bond": "C-N", "radicals_formed": "methyl radical ([CH3]) + C[N]C(=S)Cc1cccs1", "enthalpy_of_homolysis_kj_per_mol": 321.9}
{"bond": "C-N", "radicals_formed": "C[N]C + S=[C]Cc1cccs1", "enthalpy_of_homolysis_kj_per_mol": 389.0}
{"bond": "C-C", "radicals_formed": "CN(C)[C]=S + [CH2]c1cccs1", "enthalpy_of_homolysis_kj_per_mol": 278.7}
{"bond": "C-C", "radicals_formed": "[CH2]C(=S)N(C)C + [c]1cccs1", "enthalpy_of_homolysis_kj_per_mol": 415.1}
{"bond": "C-H", "radicals_formed": "[CH2]N(C)C(=S)Cc1cccs1 + hydrogen atom ([H])", "enthalpy_of_homolysis_kj_per_mol": 377.6}
{"bond": "C-H", "radicals_formed": "CN(C)C(=S)[CH]c1cccs1 + hydrogen atom ([H])", "enthalpy_of_homolysis_kj_per_mol": 343.5}
{"bond": "C-H", "radicals_formed": "CN(C)C(=S)Cc1[c]ccs1 + hydrogen atom ([H])", "enthalpy_of_homolysis_kj_per_mol": 482.2}
{"bond": "C-H", "radicals_formed": "CN(C)C(=S)Cc1c[c]cs1 + hydrogen atom ([H])", "enthalpy_of_homolysis_kj_per_mol": 482.4}
{"bond": "C-H", "radicals_formed": "CN(C)C(=S)Cc1cc[c]s1 + hydrogen atom ([H])", "enthalpy_of_homolysis_kj_per_mol": 492.3}